# Conformers, computed (isolated molecules, atoms numbered as in the SMILES, hydrogens last, ±0.4 kJ/mol)

## CC#C[C@H](O)[C@@H](O)C[N+](=O)[O-]

conformer: shape, energy above the lowest (kJ/mol)
1: C3-C4-O5-H16 -169°; C3-C4-C6-O7 178°; C4-C6-O7-H18 -171°; C4-C6-C8-N9 175°; C6-C8-N9-O10 -169°; hydrogen bond O5-H···O7 2.18 Å; hydrogen bond O7-H···O11 2.13 Å, 0.00
2: C3-C4-O5-H16 -62°; C3-C4-C6-O7 65°; C4-C6-O7-H18 173°; C4-C6-C8-N9 171°; C6-C8-N9-O10 -142°; hydrogen bond O7-H···O11 2.03 Å, 2.59
3: C3-C4-O5-H16 36°; C3-C4-C6-O7 -69°; C4-C6-O7-H18 87°; C4-C6-C8-N9 -69°; C6-C8-N9-O10 -51°; hydrogen bond O7-H···O10 1.98 Å, 3.09
4: C3-C4-O5-H16 63°; C3-C4-C6-O7 178°; C4-C6-O7-H18 -45°; C4-C6-C8-N9 -69°; C6-C8-N9-O10 -115°; hydrogen bond O7-H···O5 2.18 Å, 5.16
5: C3-C4-O5-H16 -62°; C3-C4-C6-O7 62°; C4-C6-O7-H18 -62°; C4-C6-C8-N9 70°; C6-C8-N9-O10 13°, 5.20

## CC#C[C@H](O)[C@@H](O)Cc1ccc(F)cc1

1: C3-C4-O5-H20 -70°; C3-C4-C6-O7 62°; C4-C6-O7-H22 -61°; C4-C6-C8-C9 61°; C6-C8-C9-C10 82°, 0.00
2: C3-C4-O5-H20 59°; C3-C4-C6-O7 178°; C4-C6-O7-H22 -46°; C4-C6-C8-C9 -53°; C6-C8-C9-C10 104°; hydrogen bond O7-H···O5 2.17 Å, 0.85
3: C3-C4-O5-H20 -169°; C3-C4-C6-O7 177°; C4-C6-O7-H22 -176°; C4-C6-C8-C9 -178°; C6-C8-C9-C10 -84°; hydrogen bond O5-H···O7 2.16 Å, 3.96
4: C3-C4-O5-H20 51°; C3-C4-C6-O7 175°; C4-C6-O7-H22 -50°; C4-C6-C8-C9 173°; C6-C8-C9-C10 -101°; hydrogen bond O7-H···O5 2.17 Å, 4.09
5: C3-C4-O5-H20 -29°; C3-C4-C6-O7 172°; C4-C6-O7-H22 -42°; C4-C6-C8-C9 73°; C6-C8-C9-C10 -113°; hydrogen bond O7-H···O5 2.11 Å, 4.35